Reaction thermochemistry (computed, isolated molecules, 298.15 K, ±0.6 kcal/mol)

reaction: reaction enthalpy (kcal/mol) | Gibbs energy of reaction (kcal/mol)
C=CC=C(C=O)CC=C + NO → C=CC=C(C=NO)CC=C + O: -12.6 | -11.2
C=CC=C(C=O)CC=C + Cl → C=CCC(C=O)C(Cl)C=C: -4.7 | 5.7
C=CC=C(C=O)CC=C + ClCl → C=CC=C(C=O)C(Cl)C=C + Cl: -25.8 | -25.1
C=CC=C(C=O)CC=C + Br → C=CCC(C=O)C(Br)C=C: -6.1 | 4.3
C=CC=C(C=O)CC=C + C=CC=C → C=CCC1(C=O)CC=CCC1C=C: -30.4 | -15.3
C=CC=C(C=O)CC=C + CO → C=CC=C(CC=C)C(O)OC: -6.9 | 6.1
C=CC=C(C=O)CC=C + C → C=CC=CCC=C + CC=O: 8.3 | 5.6
C=CC=C(C=O)CC=C + C=C → C=CCC1(C=O)C=CCCC1: -35.5 | -21.4